# Bonds broken and formed, calculated (gas phase, 298.15 K, bond dissociation enthalpies in kJ/mol, ±2 kJ/mol)

CC1CC(N)CO1 + ClCl -> CC1CC(N)C(Cl)O1 + Cl: ΔH -150.0 kJ/mol
  broken: C-H in CC1CC(N)CO1 390.4, Cl-Cl in ClCl 242.0
  formed: C-Cl in CC1CC(N)C(Cl)O1 351.3, H-Cl in Cl 431.1